# Computed electron affinities of radicals (gas phase, 298.15 K, ±1.9 kJ/mol)

| radical | anion | electron affinity (kJ/mol) |
| --- | --- | --- |
| [NH]C1=CC2C=CCC1C2 | [NH-]C1=CC2C=CCC1C2 | 104.6 |
| [C]#CN1CCC(C)C1 | [C-]#CN1CCC(C)C1 | 178.3 |
| CP(C)[CH]S(N)(=O)=O | CP(C)[CH-]S(N)(=O)=O | 227.7 |
| CP(C)CS([NH])(=O)=O | CP(C)CS([NH-])(=O)=O | 326.9 |